Reaction thermochemistry, calculated (isolated molecules, 298.15 K, ±0.03 eV)

reaction: type | reaction enthalpy (eV)
CC(=O)NC1CC(F)C(=O)O1 + methane, C -> ethane, CC + O=CNC1CC(F)C(=O)O1: exchange of groups with methane | 0.421
CC(=O)NC1CC(F)C(=O)O1 + water, O -> acetic acid, CC(=O)O + NC1CC(F)C(=O)O1: hydrolysis of the C(=O)-N bond | 0.057
CC(=O)NC1CC(F)C(=O)O1 + chlorine, ClCl -> CC(=O)NC1OC(=O)C(F)C1Cl + hydrogen chloride, Cl: chlorination of a saturated carbon | -1.064
CC(=O)NC1CC(F)C(=O)O1 + chlorine, ClCl -> CC(=O)NC1CC(F)(Cl)C(=O)O1 + hydrogen chloride, Cl: chlorination of a saturated carbon | -1.166
CC(=O)NC1CC(N(C)C)OC1=O + chlorine, ClCl -> CC(=O)NC1CC(Cl)(N(C)C)OC1=O + hydrogen chloride, Cl: chlorination of a saturated carbon | -1.437
CC(=O)NC1CC(N(C)C)OC1=O + methane, C -> ethane, CC + CN(C)C1CC(NC=O)C(=O)O1: exchange of groups with methane | 0.398
CC(=O)NC1CC(N(C)C)OC1=O + chlorine, ClCl -> CC(=O)NC1C(=O)OC(N(C)C)C1Cl + hydrogen chloride, Cl: chlorination of a saturated carbon | -1.190
CC(=O)NC1CC(N(C)C)OC1=O + water, O -> acetic acid, CC(=O)O + CN(C)C1CC(N)C(=O)O1: hydrolysis of the C(=O)-N bond | 0.260
CC(=O)NC1CC(N)C(=O)O1 + chlorine, ClCl -> NC1CC(NC(=O)CCl)OC1=O + hydrogen chloride, Cl: chlorination of a saturated carbon | -1.105
CC(=O)NC1CC(N)C(=O)O1 + chlorine, ClCl -> CC(=O)NC1OC(=O)C(N)C1Cl + hydrogen chloride, Cl: chlorination of a saturated carbon | -1.194
CC(=O)NC1CC(N)C(=O)O1 + water, O -> acetic acid, CC(=O)O + NC1CC(N)C(=O)O1: hydrolysis of the C(=O)-N bond | 0.083
CC(=O)NC1CC(N)C(=O)O1 + methane, C -> ethane, CC + NC1CC(NC=O)OC1=O: exchange of groups with methane | 0.446
CC(=O)NC1CC(NC(C)=O)C(=O)O1 + water, O -> CC(=O)NC1CC(N)C(=O)O1 + acetic acid, CC(=O)O: hydrolysis of the C(=O)-N bond | 0.198
CC(=O)NC1CC(NC(C)=O)C(=O)O1 + chlorine, ClCl -> CC(=O)NC1CC(Cl)(NC(C)=O)OC1=O + hydrogen chloride, Cl: chlorination of a saturated carbon | -1.234
CC(=O)NC1CC(NC(C)=O)C(=O)O1 + methane, C -> ethane, CC + CC(=O)NC1CC(NC=O)C(=O)O1: exchange of groups with methane | 0.394
CC(=O)NC1CC(NC(C)=O)C(=O)O1 + chlorine, ClCl -> CC(=O)NC1CC(NC(=O)CCl)C(=O)O1 + hydrogen chloride, Cl: chlorination of a saturated carbon | -1.077